Calculated positions (Å), relaxed molecules. Atoms in no particular order

H1: at (1.916, -4.816, -0.799)
H2: at (0.714, 1.270, -2.907)
C3: at (0.776, 0.778, -1.937)
H4: at (-1.696, 3.851, -0.100)
C5: at (0.922, -2.966, -0.971)
H6: at (-0.525, 1.822, 2.565)
C7: at (-1.570, 3.454, 0.903)
C8: at (1.943, -3.749, -0.634)
H9: at (1.679, 1.125, -1.435)
O10: at (-0.211, -1.152, 0.034)
H11: at (1.638, -1.034, -2.739)
H12: at (-0.112, -1.074, -2.610)
C13: at (-1.418, 1.436, 2.064)
H14: at (-2.126, -0.438, 1.280)
C15: at (0.003, -0.324, 1.068)
H16: at (-0.079, 1.096, -1.343)
H17: at (-1.202, -0.568, 2.785)
O18: at (-1.573, 2.049, 0.802)
H19: at (-2.290, 1.640, 2.694)
O20: at (1.074, 0.141, 1.366)
C21: at (0.797, -0.735, -2.110)
C22: at (-1.271, -0.050, 1.827)
H23: at (-2.392, 3.805, 1.535)
H24: at (0.025, -3.388, -1.412)
H25: at (1.833, -1.169, -0.268)
C26: at (0.933, -1.483, -0.794)
H27: at (-0.626, 3.815, 1.322)
H28: at (2.837, -3.336, -0.185)

Bonds of each atom but hydrogen, with their lengths:
C3: H2 1.089, H9 1.090, H16 1.089, C21 1.523
C5: C8 1.330, H24 1.085, C26 1.494
C7: H4 1.086, O18 1.409, H23 1.095, H27 1.094
C8: H1 1.080, C5 1.330, H28 1.082
O10: C15 1.342, C26 1.450
C13: H6 1.094, O18 1.412, H19 1.095, C22 1.512
C15: O10 1.342, O20 1.205, C22 1.508
O18: C7 1.409, C13 1.412
O20: C15 1.205
C21: C3 1.523, H11 1.092, H12 1.091, C26 1.520
C22: C13 1.512, H14 1.087, C15 1.508, H17 1.091
C26: C5 1.494, O10 1.450, C21 1.520, H25 1.089

Double bonds: C5=C8, C15=O20

C26 [C@@H]: H25, C21, O10 clockwise seen from C5

SMILES: C=C[C@@H](CC)OC(=O)CCOC

Atoms in the order of the SMILES: C8, C5, C26, C21, C3, O10, C15, O20, C22, C13, O18, C7

---

C1: at (1.986, -1.942, -0.553)
H2: at (1.126, -0.401, -2.512)
H3: at (-2.035, -0.831, 1.137)
N4: at (0.777, -1.148, -0.607)
H5: at (-1.811, -0.307, -0.524)
C6: at (-1.319, -0.393, 0.445)
N7: at (2.377, -3.191, -2.828)
H8: at (-0.199, 0.378, -1.660)
O9: at (-2.066, 1.710, 1.158)
C10: at (-0.962, 0.990, 0.931)
H11: at (1.882, -2.655, 0.261)
H12: at (-1.279, 3.003, 2.579)
H13: at (2.854, -1.308, -0.358)
C14: at (-0.117, -1.313, 0.411)
H15: at (-1.237, 3.600, 0.911)
C16: at (0.794, -0.039, -1.540)
O17: at (0.016, -2.173, 1.265)
C18: at (2.206, -2.656, -1.817)
C19: at (-1.819, 3.040, 1.637)
O20: at (0.158, 1.402, 1.092)
H21: at (1.464, 0.750, -1.197)
H22: at (-2.798, 3.484, 1.771)

Bonds of each atom but hydrogen, with their lengths:
C1: N4 1.447, H11 1.087, H13 1.092, C18 1.468
N4: C1 1.447, C14 1.365, C16 1.449
C6: H3 1.088, H5 1.090, C10 1.509, C14 1.514
N7: C18 1.157
O9: C10 1.337, C19 1.435
C10: C6 1.509, O9 1.337, O20 1.204
C14: N4 1.365, C6 1.514, O17 1.219
C16: H2 1.089, N4 1.449, H8 1.084, H21 1.090
O17: C14 1.219
C18: C1 1.468, N7 1.157
C19: O9 1.435, H12 1.086, H15 1.086, H22 1.083
O20: C10 1.204

Double bonds: C10=O20, C14=O17
Triple bond: N7#C18

SMILES: COC(=O)CC(=O)N(C)CC#N

Atoms in the order of the SMILES: C19, O9, C10, O20, C6, C14, O17, N4, C16, C1, C18, N7